## Bonds broken and formed, calculated (isolated molecules, 298.15 K, bond dissociation enthalpies in kJ/mol, ±3 kJ/mol)

CCc1ccnc(C(C)C)c1 + hydrogen chloride, Cl -> CCc1ccnc(C(C)Cl)c1 + methane, C
Broken: C-C in CCc1ccnc(C(C)C)c1 323.4, Cl-H in hydrogen chloride, Cl 431.1
Formed: C-Cl in CCc1ccnc(C(C)Cl)c1 304.3, C-H in methane, C 438.0
ΔH = 754.5 - 742.3 = 12.2 kJ/mol

CC(=O)Oc1cc2cccc(C(=O)O)c2[nH]1 + chlorine, ClCl -> O=C(CCl)Oc1cc2cccc(C(=O)O)c2[nH]1 + hydrogen chloride, Cl
Broken: C-H in CC(=O)Oc1cc2cccc(C(=O)O)c2[nH]1 410.0, Cl-Cl in chlorine, ClCl 242.0
Formed: C-Cl in O=C(CCl)Oc1cc2cccc(C(=O)O)c2[nH]1 313.9, H-Cl in hydrogen chloride, Cl 431.1
ΔH = 652.0 - 745.0 = -93.0 kJ/mol